# Computed enthalpies of isomers of C4H7NO2 (isolated molecules, 298.15 K, ±1.4 kJ/mol)

| isomer | ΔH relative to the lowest isomer listed (kJ/mol) |
| --- | --- |
| C[N@@]1C[C@@H]1C(=O)O | 0.0 |
| O=C(O)CN1CC1 | 11.6 |